Calculated reaction enthalpies from bond strengths (gas phase, 298.15 K, bond dissociation enthalpies in kJ/mol, ±3 kJ/mol)

CCc1cccc2cc(Cc3ccccc3)[nH]c12 + S (hydrogen sulfide) -> Sc1cccc2cc(Cc3ccccc3)[nH]c12 + CC (ethane)
Broken: C-C in CCc1cccc2cc(Cc3ccccc3)[nH]c12 433.6, S-H in S (hydrogen sulfide) 380.5
Formed: C-S in Sc1cccc2cc(Cc3ccccc3)[nH]c12 377.7, C-H in CC (ethane) 422.8
ΔH = 814.1 - 800.5 = 13.6 kJ/mol

COC(CCN)=NCC(C)=O + F (hydrogen fluoride) -> NCF + COC(C)=NCC(C)=O
Broken: C-C in COC(CCN)=NCC(C)=O 323.2, F-H in F (hydrogen fluoride) 570.3
Formed: C-F in NCF 475.2, C-H in COC(C)=NCC(C)=O 400.8
ΔH = 893.5 - 876.0 = 17.5 kJ/mol